**Bond dissociation enthalpy by substituent (computed, isolated molecules, 298.15 K, from a machine-learned potential, ±0.5 kcal/mol)**

| substituent | molecule | product | bond dissociation enthalpy (kcal/mol) |
| --- | --- | --- | --- |
| cyano | CCc1ccnc(C#N)c1 | CCc1[c]c(C#N)ncc1 + [H] | 114.4 |
| dimethylamino | CCc1ccnc(N(C)C)c1 | CCc1[c]c(N(C)C)ncc1 + [H] | 111.1 |
| acetoxy | CCc1ccnc(OC(C)=O)c1 | CCc1[c]c(OC(C)=O)ncc1 + [H] | 113.7 |
| fluoro | CCc1ccnc(F)c1 | CCc1[c]c(F)ncc1 + [H] | 114.9 |
| methylsulfonyl | CCc1ccnc(S(C)(=O)=O)c1 | CCc1[c]c(S(C)(=O)=O)ncc1 + [H] | 115.6 |
| methylthio | CCc1ccnc(SC)c1 | CCc1[c]c(SC)ncc1 + [H] | 113.5 |
| cyclopropyl | CCc1ccnc(C2CC2)c1 | CCc1[c]c(C2CC2)ncc1 + [H] | 112.9 |
| chloro | CCc1ccnc(Cl)c1 | CCc1[c]c(Cl)ncc1 + [H] | 114.4 |

| substituent | molecule | product | bond dissociation enthalpy (kcal/mol) |
| --- | --- | --- | --- |
| propargyl | C#CCCCC#CC | C#CC[CH]CC#CC + [H] | 101.5 |
| H | CC#CCC | [CH2]CC#CC + [H] | 102.2 |
| bromo | CC#CCCBr | CC#CC[CH]Br + [H] | 99.8 |
| chloro | CC#CCCCl | CC#CC[CH]Cl + [H] | 98.6 |
| acetoxy | CC#CCCOC(C)=O | CC#CC[CH]OC(C)=O + [H] | 99.1 |
| amino | CC#CCCN | CC#CC[CH]N + [H] | 92.6 |

| substituent | molecule | product | bond dissociation enthalpy (kcal/mol) |
| --- | --- | --- | --- |
| carbamoyl | CSC(C)(C)CC(N)=O | CS[C](C)CC(N)=O + [CH3] | 81.4 |
| amino | CSC(C)(C)CN | CS[C](C)CN + [CH3] | 83.5 |
| cyano | CSC(C)(C)CC#N | CS[C](C)CC#N + [CH3] | 83.8 |
| formyl | CSC(C)(C)CC=O | CS[C](C)CC=O + [CH3] | 81.4 |
| methoxy | COCC(C)(C)SC | COC[C](C)SC + [CH3] | 82.5 |
| methylthio | CSCC(C)(C)SC | CSC[C](C)SC + [CH3] | 80.2 |
| mercapto | CSC(C)(C)CS | CS[C](C)CS + [CH3] | 81.0 |
| vinyl | C=CCC(C)(C)SC | C=CC[C](C)SC + [CH3] | 82.4 |